Calculated positions (Å) and forces (eV/Å, ±0.009), distorted molecules. Atoms in the order of the SMILES, hydrogens last

# CN(C)[C@@H]1C=C([C@@H]2CO2)C1

Energy above the relaxed shape: 4.020 eV

23
positions, forces
C -2.797 -0.261 -0.997 4.797 -3.433 2.328
N -1.454 0.408 -0.921 -0.805 3.328 1.685
C -1.255 1.228 -2.073 -3.720 2.406 2.126
C -0.264 -0.346 -0.638 -2.834 -3.767 -1.649
C -0.160 -1.260 0.634 -0.999 3.353 -3.513
C 0.915 -0.593 0.913 2.674 -0.765 0.994
C 1.759 -0.877 1.996 5.418 2.665 3.344
C 2.649 0.458 2.590 -0.253 -5.364 -1.411
O 3.254 -0.686 1.765 -2.629 1.075 0.434
C 1.092 0.199 -0.324 -6.426 5.839 5.480
H -2.519 -1.059 -1.785 -1.880 0.786 0.639
H -2.768 -0.825 0.068 -0.938 1.072 -2.476
H -3.630 0.409 -1.114 0.032 0.096 -0.301
H -2.159 1.927 -2.222 1.108 -0.764 0.607
H -0.446 1.868 -2.074 2.024 0.971 0.347
H -1.311 0.698 -2.912 0.395 -2.606 -3.921
H -0.183 -0.935 -1.514 0.538 -1.591 -1.352
H -0.733 -1.914 1.135 -1.916 -2.223 1.463
H 1.575 -1.715 2.704 -0.059 0.882 -0.627
H 2.523 1.348 1.968 0.219 -0.068 0.835
H 3.105 0.261 3.594 -0.934 1.277 -0.898
H 1.879 0.087 -0.862 4.695 -0.792 -3.683
H 0.798 1.370 -0.102 1.493 -2.375 -0.452

# CSC(=O)CC=O

Energy above the relaxed shape: 0.354 eV

13
positions, forces
C 1.438 -0.549 2.137 2.291 -0.277 -1.896
S -0.175 -0.031 1.618 -0.252 0.008 -0.917
C -0.041 -0.322 -0.172 2.606 -0.788 1.078
O 1.000 -0.750 -0.703 -2.571 0.992 0.964
C -1.295 0.058 -0.868 0.592 -1.474 -2.097
C -0.963 1.088 -1.915 0.249 1.083 -1.054
O -1.638 2.084 -2.103 0.497 -0.910 0.216
H 2.253 0.036 1.564 -1.376 -0.701 0.865
H 1.616 -1.615 1.819 -0.287 0.973 0.717
H 1.596 -0.366 3.191 -0.276 -0.200 0.137
H -1.639 -0.871 -1.394 0.297 0.697 0.191
H -2.095 0.377 -0.272 -0.846 0.595 1.110
H -0.017 0.913 -2.527 -0.926 0.003 0.683

# OCC/C=N/Cc1ccc(Cl)cc1

Energy above the relaxed shape: 0.442 eV

25
positions, forces
O -2.323 -1.904 -0.433 -0.051 -0.053 0.164
C -3.363 -1.058 0.017 -0.224 0.092 -0.319
C -3.178 0.360 -0.519 -0.795 -1.049 -1.926
C -1.978 1.029 -0.075 2.119 -0.937 1.285
N -1.076 0.403 0.603 -0.778 0.580 -0.122
C 0.084 1.161 1.042 0.964 0.166 -1.174
C 1.354 0.534 0.446 -1.146 0.180 0.853
C 2.150 1.155 -0.486 -0.422 0.654 -0.026
C 3.266 0.554 -1.011 1.505 -1.475 0.251
C 3.661 -0.736 -0.559 -2.484 0.369 0.645
Cl 5.029 -1.523 -1.204 0.341 -0.076 -0.086
C 2.786 -1.427 0.360 2.076 1.008 -1.238
C 1.691 -0.734 0.843 -0.769 -2.743 1.754
H -1.515 -1.525 -0.061 -0.088 -0.038 -0.020
H -3.405 -1.024 1.126 -0.135 -0.127 -0.557
H -4.307 -1.460 -0.414 0.598 0.160 0.561
H -3.165 0.336 -1.660 -0.016 -0.055 1.254
H -4.027 0.962 -0.271 -0.669 0.448 0.223
H -1.819 2.045 -0.350 0.023 1.052 -0.212
H 0.070 2.202 0.709 -0.281 0.161 -0.047
H 0.134 1.181 2.123 -0.032 -0.280 0.237
H 1.884 2.146 -0.799 -0.013 0.361 -0.229
H 3.903 1.069 -1.714 -0.053 0.023 -0.085
H 3.097 -2.419 0.695 -0.408 0.343 -0.055
H 1.060 -1.326 1.595 0.740 1.239 -1.130

# CP(C)CSSCC(N)=O

Energy above the relaxed shape: 1.054 eV

22
positions, forces
C 2.308 0.124 1.044 -0.774 -0.186 -2.033
P 2.577 0.022 -0.833 -0.435 0.091 0.673
C 2.650 -1.813 -1.093 1.498 1.173 0.595
C 0.849 0.397 -1.471 0.854 -2.941 3.452
S -0.413 -0.736 -0.742 0.476 -0.235 0.031
S -2.128 0.089 -1.393 -0.368 -0.439 -0.565
C -2.439 1.376 -0.209 1.577 1.599 0.173
C -2.614 0.955 1.263 1.635 2.845 -2.051
N -3.229 -0.143 1.463 -2.354 -5.468 2.706
O -2.221 1.687 2.126 0.704 1.233 1.446
H 3.208 -0.085 1.516 1.926 -0.303 0.721
H 1.607 -0.599 1.417 -0.660 -0.068 0.039
H 2.046 1.135 1.278 -0.417 0.476 0.206
H 2.698 -2.026 -2.132 -0.340 -0.240 -0.906
H 1.902 -2.332 -0.573 -1.222 -0.775 0.396
H 3.607 -2.157 -0.690 -0.005 0.160 0.056
H 0.511 1.302 -1.157 -0.447 2.917 0.548
H 0.832 0.252 -2.463 -0.056 -0.212 -3.615
H -1.584 2.175 -0.279 -1.715 -1.428 0.384
H -3.364 1.831 -0.555 -0.123 0.233 -0.003
H -3.275 -0.513 2.508 0.045 1.072 -3.352
H -3.423 -0.766 0.661 0.201 0.493 1.098